Calculated bonds broken and formed (isolated molecules, 298.15 K, bond dissociation enthalpies in kcal/mol, from a machine-learned potential, ±0.6 kcal/mol)

CC(C)c1c[nH]c2ccccc12 + Br (hydrogen bromide) → Brc1c[nH]c2ccccc12 + CCC (propane)
Broken: C-C in CC(C)c1c[nH]c2ccccc12 107.6, Br-H in Br (hydrogen bromide) 87.2
Formed: C-Br in Brc1c[nH]c2ccccc12 87.8, C-H in CCC (propane) 98.4
ΔH = 194.8 - 186.2 = 8.6 kcal/mol